Computed positions (Å), a relaxed molecule. Atoms in the order of the SMILES, hydrogens last

atom x y z
C1 -0.708 -0.603 -3.870
C2 -1.220 -0.698 -2.645
C3 -0.393 -0.765 -1.391
C4 -0.615 0.506 -0.549
C5 0.163 0.514 0.766
C6 1.652 0.521 0.621
C7 2.343 0.991 -0.421
P8 -0.487 1.917 1.824
C9 0.698 1.884 3.230
C10 0.177 3.379 0.933
C11 -0.704 -1.987 -0.597
C12 0.025 -3.072 -0.234
C13 -0.834 -3.887 0.576
C14 -2.016 -3.231 0.642
O15 -1.959 -2.068 -0.066
H16 -1.342 -0.540 -4.742
H17 0.363 -0.592 -4.030
H18 -2.296 -0.713 -2.506
H19 0.660 -0.833 -1.667
H20 -1.681 0.594 -0.326
H21 -0.351 1.370 -1.162
H22 -0.122 -0.378 1.334
H23 2.207 0.135 1.468
H24 1.859 1.389 -1.303
H25 3.423 0.983 -0.416
H26 0.617 0.931 3.755
H27 0.424 2.673 3.928
H28 1.731 2.036 2.916
H29 -0.377 3.543 0.010
H30 1.238 3.276 0.705
H31 0.031 4.254 1.566
H32 1.047 -3.263 -0.509
H33 -0.602 -4.828 1.042
H34 -2.953 -3.441 1.123

SMILES: C=C[C@@H](C[C@@H](C=C)P(C)C)c1ccco1